## Bonds broken and formed (calculated, gas phase, 298.15 K, bond dissociation enthalpies in kcal/mol, machine-learned potential, ±0.6 kcal/mol)

N#CCC=CC(=O)CCc1ccccc1 + chlorine (ClCl) → N#CCC=CC(=O)CCc1cccc(Cl)c1 + hydrogen chloride (Cl): ΔH -29.6 kcal/mol
  broken: C-H in N#CCC=CC(=O)CCc1ccccc1 112.6, Cl-Cl in chlorine (ClCl) 57.8
  formed: C-Cl in N#CCC=CC(=O)CCc1cccc(Cl)c1 97.0, H-Cl in hydrogen chloride (Cl) 103.0

CCC=Cc1cccc(F)c1 + hydrogen ([H][H]) → CCC=Cc1ccccc1 + hydrogen fluoride (F): ΔH -18.0 kcal/mol
  broken: C-F in CCC=Cc1cccc(F)c1 126.6, H-H in hydrogen ([H][H]) 104.1
  formed: C-H in CCC=Cc1ccccc1 112.4, F-H in hydrogen fluoride (F) 136.3